## Electron affinities of radicals (computed, gas phase, 298.15 K, machine-learned potential, ±0.4 kcal/mol)

| radical | anion | electron affinity (kcal/mol) |
| --- | --- | --- |
| [C]#CCC(=O)O | [C-]#CCC(=O)O | 87.0 |
| C#C[CH]C(=O)O | C#C[CH-]C(=O)O | 49.0 |
| C#CCC([O])=O | C#CCC(=O)[O-] | 83.7 |
| O=C([CH]CO)C=CCBr | O=C(C=CCBr)[CH-]CO | 60.5 |
| [O]CCC(=O)C=CCBr | O=C(C=CCBr)CC[O-] | 59.5 |